## Geometry, calculated (gas phase, Å, at the energy minimum)

### C=CCC[C@@H](Cl)c1ccc(Cl)cc1, C11H12Cl2

Rotational constants (GHz): 0.865, 0.354, 0.284

25
C=CCC[C@@H](Cl)c1ccc(Cl)cc1 C11H12Cl2
H 1.736 1.574 -3.163
C -1.556 -1.941 -1.082
H 2.560 2.260 -0.989
C 1.290 -0.365 0.864
H -3.152 -1.420 1.864
C -0.300 -1.450 -0.735
C 1.523 1.956 -1.101
H 0.635 3.013 0.515
C -1.092 -0.936 1.472
C -2.349 -1.421 1.142
C 1.245 1.106 1.256
Cl -4.140 -2.513 -0.557
H -0.911 -0.564 2.471
C 0.683 1.989 0.139
H -0.337 1.685 -0.102
H -1.746 -2.336 -2.069
H 0.060 1.262 -2.447
C -0.058 -0.940 0.536
C -2.571 -1.916 -0.139
H 0.497 -1.460 -1.467
C 1.085 1.575 -2.300
H 2.257 1.424 1.512
Cl 2.050 -1.294 2.211
H 1.954 -0.504 0.015
H 0.638 1.215 2.155

### C=CCC[C@@H](Cl)c1ccc([N+](=O)[O-])cc1, C11H12ClNO2

Rotational constants (GHz): 0.810, 0.301, 0.248

27
C=CCC[C@@H](Cl)c1ccc([N+](=O)[O-])cc1 C11H12ClNO2
H 1.774 1.063 -2.520
H -1.828 -0.342 2.036
H 2.204 -3.539 0.234
H -2.028 1.602 0.602
H 0.178 -3.560 1.569
H 0.650 -0.515 1.689
O 0.945 4.682 -1.456
H 0.525 -0.939 -1.709
C -1.187 1.479 -0.066
C -0.822 0.200 -0.492
H 0.078 -1.466 3.050
H -0.762 3.591 -0.198
C -1.397 -1.206 1.529
C 0.948 1.157 -1.833
C 0.565 2.410 -1.387
Cl -3.288 -0.916 -0.386
H -1.171 -1.897 -0.499
N 1.304 3.587 -1.862
H 2.320 -1.703 0.414
H -1.986 -2.077 1.819
C -1.537 -1.017 0.024
O 2.234 3.398 -2.632
C 1.792 -2.623 0.631
C 0.684 -2.620 1.370
C 0.242 0.050 -1.377
C -0.495 2.594 -0.511
C 0.060 -1.393 1.960

### C=CCCC[C@@H](Cl)Br, C6H10BrCl

Rotational constants (GHz): 1.432, 0.706, 0.559

18
C=CCCC[C@@H](Cl)Br C6H10BrCl
C -1.310 0.036 -0.316
Cl 3.114 0.925 0.969
C -0.214 0.274 -1.358
C -1.024 -1.409 1.713
H -1.328 0.849 0.412
H -0.910 -2.380 2.172
H -1.137 -2.160 -0.231
H 1.931 0.430 -1.579
H -0.295 -0.479 -2.144
C 1.458 1.123 0.374
H -2.275 0.059 -0.828
C -1.155 -1.273 0.394
H 0.801 0.927 1.213
H -1.042 -0.549 2.370
H 1.414 -0.806 -0.440
Br 1.143 2.986 -0.092
C 1.204 0.204 -0.799
H -0.374 1.243 -1.830